**Computed heats of reaction (gas phase, 298.15 K, from a machine-learned potential, ±3 kJ/mol)**

reaction                                                             heat of reaction (kJ/mol)
C#Cc1cccc(C(=O)CC(F)(F)F)c1 + [H][H] → C=Cc1cccc(C(=O)CC(F)(F)F)c1   -173
C#Cc1cccc(C(=O)CC(F)(F)F)c1 + NO → C#Cc1cccc(C(CC(F)(F)F)=NO)c1 + O  -41
FC(F)(F)c1ccc(Cl)nn1 + C → Cc1ccc(Cl)nn1 + FC(F)F                    -3
FC(F)(F)c1ccc(Cl)nn1 + ClCl → FC(F)(F)c1nnc(Cl)cc1Cl + Cl            -103